# Computed bond strengths (gas phase, 298.15 K, from a machine-learned potential, ±0.5 kcal/mol)

## COC(=O)c1ccc2cc(OC)oc2c1

bond	radicals formed	bond dissociation enthalpy (kcal/mol)
C-O	COC(=O)c1ccc2cc([O])oc2c1 + methyl radical, [CH3]	47.7
C-O	methyl radical, [CH3] + COc1cc2ccc(C([O])=O)cc2o1	87.0
C-H	[CH2]OC(=O)c1ccc2cc(OC)oc2c1 + hydrogen atom, [H]	99.0
C-H	[CH2]Oc1cc2ccc(C(=O)OC)cc2o1 + hydrogen atom, [H]	99.7
C-O	methoxy radical, C[O] + COc1cc2ccc([C]=O)cc2o1	100.1
C-C	CO[C]=O + COc1cc2cc[c]cc2o1	109.2
C-O	COC(=O)c1ccc2c[c]oc2c1 + methoxy radical, C[O]	111.1
C-H	COC(=O)c1c[c]c2cc(OC)oc2c1 + hydrogen atom, [H]	113.7
C-H	COC(=O)c1[c]cc2cc(OC)oc2c1 + hydrogen atom, [H]	114.1
C-H	COC(=O)c1[c]c2oc(OC)cc2cc1 + hydrogen atom, [H]	116.1
C-H	COC(=O)c1ccc2[c]c(OC)oc2c1 + hydrogen atom, [H]	121.1

## SCOCOc1ccccc1

bond	radicals formed	bond dissociation enthalpy (kcal/mol)
C-O	[CH2]OCS + phenoxy radical, [O]c1ccccc1	70.2
C-S	sulfanyl radical, [SH] + [CH2]OCOc1ccccc1	73.7
C-O	[CH2]S + [O]COc1ccccc1	80.6
S-H	[S]COCOc1ccccc1 + hydrogen atom, [H]	87.2
C-O	[O]CS + [CH2]Oc1ccccc1	89.4
C-H	S[CH]OCOc1ccccc1 + hydrogen atom, [H]	94.7
C-H	SCO[CH]Oc1ccccc1 + hydrogen atom, [H]	98.1
C-O	[O]COCS + phenyl radical, [c]1ccccc1	100.1
C-H	SCOCOc1c[c]ccc1 + hydrogen atom, [H]	112.6
C-H	SCOCOc1cc[c]cc1 + hydrogen atom, [H]	113.6
C-H	SCOCOc1[c]cccc1 + hydrogen atom, [H]	114.6

## O=C(O)CC=CC(=O)C[N+](=O)[O-]

bond	radicals formed	bond dissociation enthalpy (kcal/mol)
C-N	[CH2]C(=O)C=CCC(=O)O + O=[N+][O-]	50.9
C-C	O=[C]O + [CH2]C=CC(=O)C[N+](=O)[O-]	73.5
C-C	O=[C]C=CCC(=O)O + [CH2][N+](=O)[O-]	79.7
C-H	O=C(O)[CH]C=CC(=O)C[N+](=O)[O-] + hydrogen atom, [H]	81.9
C-C	[CH2]C(=O)O + [CH]=CC(=O)C[N+](=O)[O-]	96.9
C-C	[CH]=CCC(=O)O + O=[C]C[N+](=O)[O-]	98.0
C-H	O=C([CH][N+](=O)[O-])C=CCC(=O)O + hydrogen atom, [H]	98.1
C-H	O=C(O)CC=[C]C(=O)C[N+](=O)[O-] + hydrogen atom, [H]	108.5
C-H	O=C(O)C[C]=CC(=O)C[N+](=O)[O-] + hydrogen atom, [H]	109.2
C-O	O=[C]CC=CC(=O)C[N+](=O)[O-] + hydroxyl radical, [OH]	109.7
O-H	[O]C(=O)CC=CC(=O)C[N+](=O)[O-] + hydrogen atom, [H]	111.1

## CC(=O)OC1CCC(N)CC1

bond	radicals formed	bond dissociation enthalpy (kcal/mol)
C-N	CC(=O)OC1CC[CH]CC1 + amino radical, [NH2]	86.8
C-O	CC([O])=O + NC1CC[CH]CC1	90.9
C-H	CC(=O)OC1CC[C](N)CC1 + hydrogen atom, [H]	91.3
C-C	methyl radical, [CH3] + NC1CCC(O[C]=O)CC1	93.6
C-H	[CH2]C(=O)OC1CCC(N)CC1 + hydrogen atom, [H]	98.7
C-H	CC(=O)O[C]1CCC(N)CC1 + hydrogen atom, [H]	99.7
C-H	CC(=O)OC1C[CH]C(N)CC1 + hydrogen atom, [H]	99.9
C-H	CC(=O)OC1[CH]CC(N)CC1 + hydrogen atom, [H]	100.5
C-O	acetyl radical, C[C]=O + NC1CCC([O])CC1	100.7
N-H	CC(=O)OC1CCC([NH])CC1 + hydrogen atom, [H]	100.7

## NC1CC(c2ccccc2)OC1=O

bond	radicals formed	bond dissociation enthalpy (kcal/mol)
C-H	N[C]1CC(c2ccccc2)OC1=O + hydrogen atom, [H]	81.3
C-N	amino radical, [NH2] + O=C1[CH]CC(c2ccccc2)O1	82.0
C-H	NC1C[C](c2ccccc2)OC1=O + hydrogen atom, [H]	85.0
C-H	NC1[CH]C(c2ccccc2)OC1=O + hydrogen atom, [H]	100.5
N-H	[NH]C1CC(c2ccccc2)OC1=O + hydrogen atom, [H]	100.8
C-C	NC1C[CH]OC1=O + phenyl radical, [c]1ccccc1	101.7
C-H	NC1CC(c2[c]cccc2)OC1=O + hydrogen atom, [H]	112.6
C-H	NC1CC(c2c[c]ccc2)OC1=O + hydrogen atom, [H]	112.8
C-H	NC1CC(c2cc[c]cc2)OC1=O + hydrogen atom, [H]	113.1

## C#CCC1CNC1=O

bond	radicals formed	bond dissociation enthalpy (kcal/mol)
C-C	C#C[CH2] + O=C1[CH]CN1	79.7
C-H	C#C[CH]C1CNC1=O + hydrogen atom, [H]	89.0
C-H	C#CCC1[CH]NC1=O + hydrogen atom, [H]	98.5
C-H	C#CC[C]1CNC1=O + hydrogen atom, [H]	99.0
N-H	C#CCC1C[N]C1=O + hydrogen atom, [H]	108.5
C-C	[C]#C + [CH2]C1CNC1=O	124.4
C-H	[C]#CCC1CNC1=O + hydrogen atom, [H]	133.4

## CC(=O)NCS

bond	radicals formed	bond dissociation enthalpy (kcal/mol)
C-S	[CH2]NC(C)=O + sulfanyl radical, [SH]	69.1
S-H	CC(=O)NC[S] + hydrogen atom, [H]	88.5
C-C	methyl radical, [CH3] + O=[C]NCS	89.5
C-N	CC([NH])=O + [CH2]S	90.2
C-H	CC(=O)N[CH]S + hydrogen atom, [H]	92.1
C-N	acetyl radical, C[C]=O + [NH]CS	96.2
C-H	[CH2]C(=O)NCS + hydrogen atom, [H]	98.3
N-H	CC(=O)[N]CS + hydrogen atom, [H]	107.4